**Bond dissociation enthalpy by substituent, calculated (gas phase, 298.15 K, ±0.02 eV)**

substituent: molecule; product; bond dissociation enthalpy (eV)
amino: C#Cc1cnccc1N; C#Cc1[c]nccc1N + [H]; 4.683
mercapto: C#Cc1cnccc1S; C#Cc1[c]nccc1S + [H]; 4.683
isopropyl: C#Cc1cnccc1C(C)C; C#Cc1[c]nccc1C(C)C + [H]; 4.683
hydroxy: C#Cc1cnccc1O; C#Cc1[c]nccc1O + [H]; 4.686
cyclopropyl: C#Cc1cnccc1C1CC1; C#Cc1[c]nccc1C1CC1 + [H]; 4.687
methylthio: C#Cc1cnccc1SC; C#Cc1[c]nccc1SC + [H]; 4.689
ethyl: C#Cc1cnccc1CC; C#Cc1[c]nccc1CC + [H]; 4.690
acetamido: C#Cc1cnccc1NC(C)=O; C#Cc1[c]nccc1NC(C)=O + [H]; 4.690
H: C#Cc1cccnc1; C#Cc1[c]nccc1 + [H]; 4.693
aminomethyl: C#Cc1cnccc1CN; C#Cc1[c]nccc1CN + [H]; 4.693
benzyl: C#Cc1cnccc1Cc1ccccc1; C#Cc1[c]nccc1Cc1ccccc1 + [H]; 4.693
dimethylamino: C#Cc1cnccc1N(C)C; C#Cc1[c]nccc1N(C)C + [H]; 4.693
methyl: C#Cc1cnccc1C; C#Cc1[c]nccc1C + [H]; 4.694
phenyl: C#Cc1cnccc1-c1ccccc1; C#Cc1[c]nccc1-c1ccccc1 + [H]; 4.694
vinyl: C#Cc1cnccc1C=C; C#Cc1[c]nccc1C=C + [H]; 4.695
hydroxymethyl: C#Cc1cnccc1CO; C#Cc1[c]nccc1CO + [H]; 4.695
tert-butyl: C#Cc1cnccc1C(C)(C)C; C#Cc1[c]nccc1C(C)(C)C + [H]; 4.696
bromo: C#Cc1cnccc1Br; C#Cc1[c]nccc1Br + [H]; 4.697
carbamoyl: C#Cc1cnccc1C(N)=O; C#Cc1[c]nccc1C(N)=O + [H]; 4.699
acetyl: C#Cc1cnccc1C(C)=O; C#Cc1[c]nccc1C(C)=O + [H]; 4.701
chloro: C#Cc1cnccc1Cl; C#Cc1[c]nccc1Cl + [H]; 4.703
ethynyl: C#Cc1ccncc1C#C; C#Cc1[c]nccc1C#C + [H]; 4.704
formyl: C#Cc1cnccc1C=O; C#Cc1[c]nccc1C=O + [H]; 4.705
acetoxy: C#Cc1cnccc1OC(C)=O; C#Cc1[c]nccc1OC(C)=O + [H]; 4.709
methoxycarbonyl: C#Cc1cnccc1C(=O)OC; C#Cc1[c]nccc1C(=O)OC + [H]; 4.710
methoxy: C#Cc1cnccc1OC; C#Cc1[c]nccc1OC + [H]; 4.712
fluoro: C#Cc1cnccc1F; C#Cc1[c]nccc1F + [H]; 4.713
methylsulfonyl: C#Cc1cnccc1S(C)(=O)=O; C#Cc1[c]nccc1S(C)(=O)=O + [H]; 4.716
carboxy: C#Cc1cnccc1C(=O)O; C#Cc1[c]nccc1C(=O)O + [H]; 4.721
cyano: C#Cc1cnccc1C#N; C#Cc1[c]nccc1C#N + [H]; 4.722
trifluoromethyl: C#Cc1cnccc1C(F)(F)F; C#Cc1[c]nccc1C(F)(F)F + [H]; 4.727
nitro: C#Cc1cnccc1[N+](=O)[O-]; C#Cc1[c]nccc1[N+](=O)[O-] + [H]; 4.732

tert-butyl: CC(C)(C)c1ccc(S)[nH]1; CC(C)(C)c1[c]cc(S)[nH]1 + [H]; 5.116
carbamoyl: NC(=O)c1ccc(S)[nH]1; NC(=O)c1[c]cc(S)[nH]1 + [H]; 5.138
phenyl: Sc1ccc(-c2ccccc2)[nH]1; Sc1c[c]c(-c2ccccc2)[nH]1 + [H]; 5.159
acetyl: CC(=O)c1ccc(S)[nH]1; CC(=O)c1[c]cc(S)[nH]1 + [H]; 5.162
isopropyl: CC(C)c1ccc(S)[nH]1; CC(C)c1[c]cc(S)[nH]1 + [H]; 5.164
ethyl: CCc1ccc(S)[nH]1; CCc1[c]cc(S)[nH]1 + [H]; 5.165
aminomethyl: NCc1ccc(S)[nH]1; NCc1[c]cc(S)[nH]1 + [H]; 5.165
cyclopropyl: Sc1ccc(C2CC2)[nH]1; Sc1c[c]c(C2CC2)[nH]1 + [H]; 5.165
benzyl: Sc1ccc(Cc2ccccc2)[nH]1; Sc1c[c]c(Cc2ccccc2)[nH]1 + [H]; 5.167
methyl: Cc1ccc(S)[nH]1; Cc1[c]cc(S)[nH]1 + [H]; 5.168
hydroxymethyl: OCc1ccc(S)[nH]1; OCc1[c]cc(S)[nH]1 + [H]; 5.169
H: Sc1ccc[nH]1; Sc1c[c]c[nH]1 + [H]; 5.170
vinyl: C=Cc1ccc(S)[nH]1; C=Cc1[c]cc(S)[nH]1 + [H]; 5.174
dimethylamino: CN(C)c1ccc(S)[nH]1; CN(C)c1[c]cc(S)[nH]1 + [H]; 5.175
amino: Nc1ccc(S)[nH]1; Nc1[c]cc(S)[nH]1 + [H]; 5.176
methylthio: CSc1ccc(S)[nH]1; CSc1[c]cc(S)[nH]1 + [H]; 5.178
formyl: O=Cc1ccc(S)[nH]1; O=Cc1[c]cc(S)[nH]1 + [H]; 5.184
acetamido: CC(=O)Nc1ccc(S)[nH]1; CC(=O)Nc1[c]cc(S)[nH]1 + [H]; 5.195
mercapto: Sc1ccc(S)[nH]1; Sc1[c]cc(S)[nH]1 + [H]; 5.196
ethynyl: C#Cc1ccc(S)[nH]1; C#Cc1[c]cc(S)[nH]1 + [H]; 5.201
methoxycarbonyl: COC(=O)c1ccc(S)[nH]1; COC(=O)c1[c]cc(S)[nH]1 + [H]; 5.204
hydroxy: Oc1ccc(S)[nH]1; Oc1[c]cc(S)[nH]1 + [H]; 5.206
carboxy: O=C(O)c1ccc(S)[nH]1; O=C(O)c1[c]cc(S)[nH]1 + [H]; 5.209
methylsulfonyl: CS(=O)(=O)c1ccc(S)[nH]1; CS(=O)(=O)c1[c]cc(S)[nH]1 + [H]; 5.222
bromo: Sc1ccc(Br)[nH]1; Sc1c[c]c(Br)[nH]1 + [H]; 5.223
trifluoromethyl: FC(F)(F)c1ccc(S)[nH]1; FC(F)(F)c1[c]cc(S)[nH]1 + [H]; 5.228
chloro: Sc1ccc(Cl)[nH]1; Sc1c[c]c(Cl)[nH]1 + [H]; 5.229
acetoxy: CC(=O)Oc1ccc(S)[nH]1; CC(=O)Oc1[c]cc(S)[nH]1 + [H]; 5.233
fluoro: Fc1ccc(S)[nH]1; Fc1[c]cc(S)[nH]1 + [H]; 5.253
nitro: O=[N+]([O-])c1ccc(S)[nH]1; O=[N+]([O-])c1[c]cc(S)[nH]1 + [H]; 5.268

isopropenyl: C=C(C)C(N)Cc1cccs1; C=C(C)[C](N)Cc1cccs1 + [H]; 3.448
2-furyl: NC(Cc1cccs1)c1ccco1; N[C](Cc1cccs1)c1ccco1 + [H]; 3.465
4-chlorophenyl: NC(Cc1cccs1)c1ccc(Cl)cc1; N[C](Cc1cccs1)c1ccc(Cl)cc1 + [H]; 3.549
mercapto: NC(S)Cc1cccs1; N[C](S)Cc1cccs1 + [H]; 3.868
H: NCCc1cccs1; N[CH]Cc1cccs1 + [H]; 3.983
hydroxy: NC(O)Cc1cccs1; N[C](O)Cc1cccs1 + [H]; 4.073
trifluoromethoxy: NC(Cc1cccs1)OC(F)(F)F; N[C](Cc1cccs1)OC(F)(F)F + [H]; 4.188